Geometry and vibrations (computed, gas phase, Å, at the energy minimum)

C[C@H]([C@H]1CCCC[C@H](C(N)=O)C1)[C@H]1CC[C@H]2C[C@H](NN)CC[C@H]2C1, C20H37N3O

Harmonic vibrations (cm^-1): 10, 22, 24, 35, 58, 79, 103, 107, 118, 129, 137, 170, 179, 188, 205, 222, 232, 247, 254, 258, 271, 299, 311, 316, 338, 347, 356, 376, 395, 414, 432, 456, 469, 477, 496, 521, 528, 552, 580, 602, 619, 631, 687, 746, 754, 791, 799, 804, 820, 831, 835, 850, 874, 883, 905, 916, 918, 930, 944, 961, 967, 970, 981, 988, 1011, 1025, 1042, 1050, 1054, 1056, 1067, 1076, 1085, 1090, 1104, 1110, 1124, 1130, 1134, 1146, 1156, 1159, 1169, 1190, 1193, 1206, 1213, 1223, 1245, 1253, 1254, 1265, 1274, 1281, 1292, 1298, 1304, 1309, 1317, 1319, 1324, 1327, 1331, 1341, 1343, 1347, 1349, 1364, 1370, 1372, 1377, 1380, 1389, 1393, 1395, 1397, 1401, 1406, 1408, 1411, 1415, 1420, 1431, 1484, 1489, 1489, 1490, 1491, 1493, 1496, 1498, 1501, 1503, 1504, 1508, 1514, 1519, 1625, 1672, 1764, 2978, 2988, 2991, 2995, 2999, 3007, 3009, 3012, 3013, 3017, 3019, 3021, 3021, 3028, 3036, 3038, 3041, 3046, 3054, 3059, 3064, 3065, 3067, 3069, 3071, 3078, 3081, 3087, 3090, 3093, 3105, 3122, 3442, 3466, 3582, 3609, 3752
Zero-point energy: 352.9 kcal/mol
Entropy at 298.15 K (vibrations below 60 cm^-1 counted as 60): 688.3 J/(mol K)
Rotational constants (GHz): 0.532, 0.083, 0.081

61
C[C@H]([C@H]1CCCC[C@H](C(N)=O)C1)[C@H]1CC[C@H]2C[C@H](NN)CC[C@H]2C1
C -1.447 -1.047 -2.485
C -1.509 -0.583 0.041
H 1.243 0.726 3.335
H -4.069 -0.100 -3.283
H -1.058 0.800 -1.528
C -3.723 0.844 -2.851
C -4.924 1.757 -2.681
H 0.138 1.236 1.457
H 6.730 0.466 2.364
C 2.620 -0.571 1.289
H 4.684 0.058 1.171
H -0.513 -1.044 2.447
N 6.267 1.139 2.964
C -0.909 -0.398 -3.760
C -2.171 -1.952 0.218
H 4.419 -1.394 2.141
H 3.358 -1.143 4.497
C 0.575 0.789 0.558
H -2.328 -1.657 -2.709
H 2.448 1.597 1.260
H -2.630 -0.294 -5.040
H -3.190 -1.952 -0.171
H -6.195 0.126 -2.573
H 0.932 -0.699 4.306
H -0.686 -1.741 -2.123
N -6.125 1.125 -2.574
H -3.248 2.078 -4.540
H 3.004 0.478 5.080
H -2.043 2.138 -3.283
C 0.239 -1.367 1.719
C 4.013 -0.403 1.901
C 4.010 0.424 3.188
H 3.729 1.453 2.957
C -1.755 -0.028 -1.379
H -0.482 -1.171 -4.403
C 2.104 0.742 0.677
H 6.970 1.565 3.550
H -3.867 -0.086 -0.922
O -4.826 2.968 -2.617
H -1.386 0.878 -5.406
H 0.296 1.439 -0.270
H -3.155 1.514 -0.894
H -2.224 -2.237 1.267
C -3.165 0.570 -1.445
H 2.700 -1.303 0.480
H -1.988 0.112 0.744
C -2.709 1.460 -3.820
C 3.016 -0.148 4.187
C 1.624 -0.270 3.578
C 1.644 -1.142 2.322
C -0.016 -0.611 0.407
H -0.080 0.258 -3.477
H 0.519 -1.127 -0.401
H 0.077 -2.434 1.563
C -1.917 0.399 -4.581
H 2.552 0.853 -0.313
H -6.936 1.675 -2.358
H 2.040 -2.116 2.632
H -1.616 -2.729 -0.309
H 5.622 -0.429 4.068
N 5.317 0.511 3.831

C[C@H](C1CCCCC1)[C@](O)(CO[C@@H](S)CO)[C@@]1(Cl)CC[C@@H]1Cl, C16H28Cl2O3S

Harmonic vibrations (cm^-1): 29, 39, 44, 63, 73, 85, 107, 117, 127, 150, 163, 174, 192, 204, 217, 235, 241, 272, 274, 282, 298, 303, 314, 337, 342, 356, 367, 377, 384, 393, 399, 410, 415, 444, 459, 502, 516, 551, 573, 598, 648, 671, 728, 760, 785, 798, 806, 854, 869, 875, 897, 907, 912, 937, 950, 956, 989, 996, 1002, 1006, 1030, 1037, 1055, 1057, 1082, 1087, 1094, 1099, 1104, 1108, 1119, 1123, 1136, 1141, 1152, 1156, 1191, 1208, 1219, 1223, 1229, 1256, 1262, 1272, 1277, 1291, 1298, 1300, 1303, 1306, 1310, 1325, 1338, 1344, 1355, 1372, 1377, 1384, 1387, 1391, 1403, 1404, 1416, 1424, 1440, 1480, 1488, 1490, 1493, 1498, 1502, 1506, 1512, 1514, 1518, 1533, 2714, 3005, 3007, 3010, 3011, 3015, 3020, 3024, 3031, 3041, 3050, 3052, 3054, 3071, 3072, 3074, 3078, 3094, 3104, 3111, 3115, 3119, 3127, 3148, 3156, 3174, 3772, 3792
Zero-point energy: 269.1 kcal/mol
Entropy at 298.15 K (vibrations below 60 cm^-1 counted as 60): 671.9 J/(mol K)
Rotational constants (GHz): 0.317, 0.144, 0.121

50
C[C@H](C1CCCCC1)[C@](O)(CO[C@@H](S)CO)[C@@]1(Cl)CC[C@@H]1Cl
C -4.519 -1.577 -0.252
H -1.797 -0.455 1.120
C 2.166 -0.661 1.734
H 0.276 -0.970 -0.485
C 0.211 -1.102 2.409
C -1.765 -0.519 0.029
C -0.358 -0.078 -0.450
C -0.413 0.477 -1.876
C -3.367 -2.469 0.197
H -0.979 -0.204 -2.511
C -2.922 0.355 -0.469
H -0.909 1.446 -1.904
C 1.480 1.665 -0.116
H -5.061 0.514 -0.242
H 2.027 2.230 0.648
H -4.630 -1.657 -1.338
H 4.007 1.905 -0.338
H -0.209 -1.727 1.627
H 3.126 1.568 -3.241
O -0.664 1.864 0.876
S 4.728 -0.016 -1.569
O 4.619 2.908 -2.671
H -1.225 -2.620 -0.011
H -2.985 0.300 -1.559
H 2.660 2.937 -2.225
C 3.436 2.193 -2.396
C -4.249 -0.123 0.114
C 1.616 -1.599 2.809
H 5.335 2.267 -2.726
C 3.580 1.318 -1.155
H 0.583 0.573 -2.299
H 2.236 -1.134 0.759
Cl 1.022 1.379 3.139
H 1.899 -1.263 3.802
H -2.045 -2.057 -1.452
H -0.350 2.353 1.645
H -2.742 1.395 -0.203
C -2.036 -1.975 -0.360
C 0.320 0.903 0.538
H -4.222 -0.022 1.204
H -3.316 -2.464 1.290
H 1.834 -2.656 2.691
O 2.350 0.749 -0.763
Cl 3.731 0.109 2.044
H 5.142 -0.249 -0.320
H -3.542 -3.503 -0.107
H -0.524 -0.942 3.193
H 1.046 2.374 -0.824
C 0.855 0.174 1.806
H -5.457 -1.918 0.189

C[C@H](C1CCCCC1)[C@]1(NC(=O)c2ccccc2)CN1, C17H24N2O

Harmonic vibrations (cm^-1): 14, 30, 35, 67, 100, 102, 121, 164, 179, 198, 199, 236, 254, 263, 291, 308, 337, 352, 387, 410, 412, 436, 444, 459, 494, 506, 523, 553, 625, 651, 681, 703, 721, 737, 802, 804, 813, 856, 861, 865, 896, 907, 910, 934, 943, 952, 958, 962, 995, 1008, 1012, 1017, 1022, 1043, 1048, 1053, 1059, 1081, 1093, 1101, 1109, 1121, 1126, 1157, 1160, 1174, 1183, 1198, 1221, 1256, 1268, 1292, 1294, 1301, 1304, 1320, 1328, 1336, 1348, 1350, 1373, 1374, 1386, 1388, 1391, 1401, 1420, 1426, 1480, 1484, 1491, 1492, 1496, 1498, 1507, 1510, 1513, 1516, 1539, 1629, 1652, 1736, 2975, 2994, 3007, 3014, 3018, 3021, 3035, 3042, 3054, 3072, 3073, 3078, 3089, 3120, 3133, 3137, 3177, 3186, 3196, 3206, 3212, 3239, 3522, 3626
Zero-point energy: 242.7 kcal/mol
Entropy at 298.15 K (vibrations below 60 cm^-1 counted as 60): 575.8 J/(mol K)
Rotational constants (GHz): 0.530, 0.210, 0.172

44
C[C@H](C1CCCCC1)[C@]1(NC(=O)c2ccccc2)CN1
C 1.095 -0.661 -1.267
H 2.740 -1.231 -2.603
H -0.050 1.661 -3.343
H -1.154 0.731 -2.336
C 1.498 0.803 -1.256
H -2.310 2.697 -3.285
H -1.815 -3.985 4.835
H -2.740 -2.089 3.545
H 3.398 0.443 -0.281
H 2.822 2.117 -0.167
H -3.016 2.013 -1.022
N 0.538 -1.251 -2.485
C 1.898 -1.621 -2.047
H -1.019 0.936 0.206
C -0.617 1.682 -2.407
O 2.332 -1.894 0.940
H 0.827 2.799 -1.319
C 2.518 1.069 -0.153
H 1.781 -3.789 2.498
C -1.459 3.028 0.054
H 0.591 -0.573 -3.236
H -3.092 3.762 -1.160
C 0.339 1.819 -1.221
C 1.116 -1.807 0.906
H 2.109 0.845 0.830
C 0.784 -3.444 2.730
H -2.025 3.058 0.986
C 0.256 -2.391 1.984
H -1.421 -1.059 1.743
H 2.002 0.963 -2.218
H -0.909 3.972 -0.012
C -1.627 2.825 -2.444
C -1.759 -2.477 3.310
C -1.017 -1.905 2.283
H -1.094 3.767 -2.609
C -0.466 1.870 0.079
H 1.999 -2.631 -1.682
N 0.443 -1.167 -0.092
C 0.037 -4.021 3.747
H 0.197 1.963 0.940
H -0.540 -1.357 -0.190
C -2.405 2.914 -1.136
H 0.448 -4.843 4.317
C -1.236 -3.540 4.038

C[C@H](C1CCCCC1)[C@H]1CC[C@H]2CCCCC[C@@H]2C1, C19H34

Harmonic vibrations (cm^-1): 34, 44, 52, 97, 117, 120, 134, 173, 204, 214, 220, 232, 263, 277, 304, 317, 326, 332, 358, 380, 413, 432, 439, 456, 471, 494, 501, 530, 552, 570, 627, 748, 796, 800, 802, 829, 838, 852, 862, 867, 888, 892, 906, 915, 917, 940, 958, 968, 988, 995, 1003, 1016, 1043, 1055, 1064, 1068, 1074, 1083, 1096, 1108, 1114, 1124, 1126, 1128, 1140, 1149, 1160, 1171, 1195, 1200, 1222, 1230, 1252, 1256, 1266, 1278, 1283, 1293, 1300, 1305, 1309, 1313, 1318, 1335, 1340, 1347, 1351, 1362, 1367, 1371, 1374, 1377, 1380, 1388, 1390, 1392, 1393, 1395, 1397, 1403, 1406, 1413, 1420, 1421, 1483, 1486, 1487, 1488, 1490, 1490, 1491, 1492, 1496, 1500, 1504, 1507, 1510, 1511, 1522, 2977, 2986, 2989, 2999, 3000, 3007, 3008, 3011, 3013, 3014, 3015, 3017, 3017, 3019, 3020, 3021, 3029, 3036, 3041, 3050, 3055, 3057, 3059, 3062, 3066, 3069, 3070, 3071, 3076, 3080, 3083, 3088, 3115, 3128
Zero-point energy: 314.5 kcal/mol
Entropy at 298.15 K (vibrations below 60 cm^-1 counted as 60): 570.1 J/(mol K)
Rotational constants (GHz): 0.646, 0.189, 0.167

53
C[C@H](C1CCCCC1)[C@H]1CC[C@H]2CCCCC[C@@H]2C1
H 0.339 -5.201 1.405
H 0.292 0.917 2.893
H -1.590 -0.040 0.994
C -2.010 3.423 -2.935
H -2.384 4.411 -3.208
C 2.087 -4.007 1.045
H 1.974 -0.625 3.387
C 1.374 -1.606 1.567
H -2.870 2.745 -2.948
H -0.438 -1.281 2.626
C 1.056 0.868 2.115
H 2.610 -3.591 0.178
H -2.162 2.056 1.363
C 0.388 0.828 0.742
H -0.677 -0.723 -0.334
H 2.723 -4.808 1.431
H -0.982 -3.456 2.105
C -0.287 -3.636 0.093
H -1.423 2.894 -4.948
H 1.013 2.269 -2.119
C -0.250 2.165 0.324
C -0.864 2.103 -1.088
H -2.195 3.792 -0.831
H 1.661 1.772 2.218
C -0.446 1.575 -3.541
H 2.946 -0.195 1.992
H 0.308 1.231 -4.250
H -1.080 -4.204 -0.395
H -1.263 0.847 -3.571
H 0.569 2.896 0.282
C 1.976 -2.906 2.099
C -1.426 3.458 -1.526
H 0.497 0.609 -1.876
H 2.983 -2.691 2.467
C -1.259 2.669 1.356
C -0.900 -2.811 1.227
C 0.140 1.607 -2.133
C -0.154 -1.526 1.596
H -1.701 1.392 -1.062
H 0.134 -2.981 -0.675
H 0.991 -5.338 -0.213
H 1.192 0.630 0.028
H -0.620 4.200 -1.488
H -1.924 -2.531 0.965
H 1.404 -3.258 2.965
C -0.589 -0.360 0.695
H -1.560 3.693 1.147
C 1.922 -0.385 2.321
H -0.839 2.657 2.359
C -0.984 2.939 -3.950
H 1.686 -1.520 0.519
C 0.771 -4.623 0.583
H -0.157 3.655 -3.997